Electron affinities of radicals, computed (gas phase, 298.15 K, machine-learned potential, ±3 kJ/mol):

{"radical": "O=C(C[C](O)C(=O)O)Cc1cccs1", "anion": "O=C(Cc1cccs1)C[C-](O)C(=O)O", "electron_affinity_kj_per_mol": 173.2}
{"radical": "O=C([CH]c1ccco1)CC(O)[N+](=O)[O-]", "anion": "O=C([CH-]c1ccco1)CC(O)[N+](=O)[O-]", "electron_affinity_kj_per_mol": 271.7}
{"radical": "O=C([CH]C(O)CO)Cc1ccc([N+](=O)[O-])cc1", "anion": "O=C([CH-]C(O)CO)Cc1ccc([N+](=O)[O-])cc1", "electron_affinity_kj_per_mol": 282.3}
{"radical": "[O]CC(O)CC(=O)Cc1ccc([N+](=O)[O-])cc1", "anion": "O=C(Cc1ccc([N+](=O)[O-])cc1)CC(O)C[O-]", "electron_affinity_kj_per_mol": 303.5}
{"radical": "O=C([CH]C(O)[N+](=O)[O-])Cc1ccco1", "anion": "O=C([CH-]C(O)[N+](=O)[O-])Cc1ccco1", "electron_affinity_kj_per_mol": 305.2}
{"radical": "O=C(O)CC(=O)[CH]C(O)Cc1ccccc1", "anion": "O=C(O)CC(=O)[CH-]C(O)Cc1ccccc1", "electron_affinity_kj_per_mol": 312.4}
{"radical": "[O]C(CC(=O)CC(=O)O)Cc1ccccc1", "anion": "O=C(O)CC(=O)CC([O-])Cc1ccccc1", "electron_affinity_kj_per_mol": 314.6}
{"radical": "O=C([CH]c1ccc([N+](=O)[O-])cc1)CC(O)CO", "anion": "O=C([CH-]c1ccc([N+](=O)[O-])cc1)CC(O)CO", "electron_affinity_kj_per_mol": 320.1}
{"radical": "[O]C(CO)CC(=O)Cc1ccc([N+](=O)[O-])cc1", "anion": "O=C(Cc1ccc([N+](=O)[O-])cc1)CC([O-])CO", "electron_affinity_kj_per_mol": 330.8}
{"radical": "O=C(O)[CH]C(=O)CC(O)Cc1ccccc1", "anion": "O=C(O)[CH-]C(=O)CC(O)Cc1ccccc1", "electron_affinity_kj_per_mol": 338.4}
{"radical": "[O]C(CC(=O)Cc1ccco1)[N+](=O)[O-]", "anion": "O=C(Cc1ccco1)CC([O-])[N+](=O)[O-]", "electron_affinity_kj_per_mol": 369.8}
{"radical": "[O]C(=O)CC(=O)CC(O)Cc1ccccc1", "anion": "O=C([O-])CC(=O)CC(O)Cc1ccccc1", "electron_affinity_kj_per_mol": 399.3}
{"radical": "[O]C(=O)C(O)CC(=O)Cc1cccs1", "anion": "O=C(Cc1cccs1)CC(O)C(=O)[O-]", "electron_affinity_kj_per_mol": 409.6}